Computed acidities (isolated molecules, 298.15 K, ±3 kJ/mol):

CCCC1(NC(=O)c2ncon2)CC(C(CC)CO)CCCN1:

| ion formed | atom | deprotonation enthalpy (kJ/mol) |
| --- | --- | --- |
| CCCC1([N-]C(=O)c2ncon2)CC(C(CC)CO)CCCN1 | N | 1444.5 |
| CCCC1(NC(=O)c2ncon2)CC(C(CC)CO)CCC[N-]1 | N | 1559.0 |

CCCCC(=CCO)c1ccc(C(N)=O)c(S)c1:

| ion formed | atom | deprotonation enthalpy (kJ/mol) |
| --- | --- | --- |
| CCCCC(=CCO)c1ccc(C(N)=O)c([S-])c1 | S | 1355.8 |
| CCCCC(=CC[O-])c1ccc(C(N)=O)c(S)c1 | O | 1521.1 |

CCCCC1(F)c2cccnc2CCC(C(F)F)C1NOC(C)=O:

| ion formed | atom | deprotonation enthalpy (kJ/mol) |
| --- | --- | --- |
| [CH2-]C(=O)ONC1C(C(F)F)CCc2ncccc2C1(F)CCCC | C | 1490.1 |
| CCCCC1(F)c2cccnc2CCC(C(F)F)C1[N-]OC(C)=O | N | 1495.6 |

CCCCCC(C)(C)c1nc(C(=O)OC)ncc1B(O)O:

| ion formed | atom | deprotonation enthalpy (kJ/mol) |
| --- | --- | --- |
| CCCCCC(C)(C)c1nc(C(=O)OC)ncc1B([O-])O | O | 1434.6 |